## Bond strengths (calculated, gas phase, 298.15 K, some bonds left out, from a machine-learned potential, ±1.9 kJ/mol)

### OOCC=CF

{"bond": "O-O", "radicals_formed": "[OH] + [O]CC=CF", "bond_dissociation_enthalpy_kj_per_mol": 188}
{"bond": "C-O", "radicals_formed": "[O]O + [CH2]C=CF", "bond_dissociation_enthalpy_kj_per_mol": 230}
{"bond": "C-F", "radicals_formed": "[CH]=CCOO + [F]", "bond_dissociation_enthalpy_kj_per_mol": 520}
{"bond": "O-H", "radicals_formed": "[O]OCC=CF + [H]", "bond_dissociation_enthalpy_kj_per_mol": 361}
{"bond": "C-H", "radicals_formed": "OOC[C]=CF + [H]", "bond_dissociation_enthalpy_kj_per_mol": 472}
{"bond": "C-H", "radicals_formed": "OOCC=[C]F + [H]", "bond_dissociation_enthalpy_kj_per_mol": 473}

### OOCC=Cc1ccc(Cl)cc1

{"bond": "O-O", "radicals_formed": "[OH] + [O]CC=Cc1ccc(Cl)cc1", "bond_dissociation_enthalpy_kj_per_mol": 188}
{"bond": "C-O", "radicals_formed": "[O]O + [CH2]C=Cc1ccc(Cl)cc1", "bond_dissociation_enthalpy_kj_per_mol": 212}
{"bond": "C-C", "radicals_formed": "[CH]=CCOO + Clc1cc[c]cc1", "bond_dissociation_enthalpy_kj_per_mol": 493}
{"bond": "C-Cl", "radicals_formed": "OOCC=Cc1cc[c]cc1 + [Cl]", "bond_dissociation_enthalpy_kj_per_mol": 407}
{"bond": "O-H", "radicals_formed": "[O]OCC=Cc1ccc(Cl)cc1 + [H]", "bond_dissociation_enthalpy_kj_per_mol": 360}
{"bond": "C-H", "radicals_formed": "OOC[C]=Cc1ccc(Cl)cc1 + [H]", "bond_dissociation_enthalpy_kj_per_mol": 458}
{"bond": "C-H", "radicals_formed": "OOCC=[C]c1ccc(Cl)cc1 + [H]", "bond_dissociation_enthalpy_kj_per_mol": 436}
{"bond": "C-H", "radicals_formed": "OOCC=Cc1[c]cc(Cl)cc1 + [H]", "bond_dissociation_enthalpy_kj_per_mol": 474}
{"bond": "C-H", "radicals_formed": "OOCC=Cc1c[c]c(Cl)cc1 + [H]", "bond_dissociation_enthalpy_kj_per_mol": 479}

### C#CC=CCS

{"bond": "C-C", "radicals_formed": "[C]#C + [CH]=CCS", "bond_dissociation_enthalpy_kj_per_mol": 582}
{"bond": "C-C", "radicals_formed": "[CH]=CC#C + [CH2]S", "bond_dissociation_enthalpy_kj_per_mol": 410}
{"bond": "C-S", "radicals_formed": "C#CC=C[CH2] + [SH]", "bond_dissociation_enthalpy_kj_per_mol": 237}
{"bond": "C-H", "radicals_formed": "[C]#CC=CCS + [H]", "bond_dissociation_enthalpy_kj_per_mol": 544}
{"bond": "C-H", "radicals_formed": "C#C[C]=CCS + [H]", "bond_dissociation_enthalpy_kj_per_mol": 429}
{"bond": "C-H", "radicals_formed": "C#CC=[C]CS + [H]", "bond_dissociation_enthalpy_kj_per_mol": 461}
{"bond": "C-H", "radicals_formed": "C#CC=C[CH]S + [H]", "bond_dissociation_enthalpy_kj_per_mol": 332}
{"bond": "S-H", "radicals_formed": "C#CC=CC[S] + [H]", "bond_dissociation_enthalpy_kj_per_mol": 367}

### C#CCC=CCS

{"bond": "C-C", "radicals_formed": "[C]#C + [CH2]C=CCS", "bond_dissociation_enthalpy_kj_per_mol": 459}
{"bond": "C-C", "radicals_formed": "C#C[CH2] + [CH]=CCS", "bond_dissociation_enthalpy_kj_per_mol": 377}
{"bond": "C-C", "radicals_formed": "[CH]=CCC#C + [CH2]S", "bond_dissociation_enthalpy_kj_per_mol": 402}
{"bond": "C-S", "radicals_formed": "C#CCC=C[CH2] + [SH]", "bond_dissociation_enthalpy_kj_per_mol": 254}
{"bond": "C-H", "radicals_formed": "[C]#CCC=CCS + [H]", "bond_dissociation_enthalpy_kj_per_mol": 558}
{"bond": "C-H", "radicals_formed": "C#C[CH]C=CCS + [H]", "bond_dissociation_enthalpy_kj_per_mol": 328}
{"bond": "C-H", "radicals_formed": "C#CC[C]=CCS + [H]", "bond_dissociation_enthalpy_kj_per_mol": 460}
{"bond": "C-H", "radicals_formed": "C#CCC=[C]CS + [H]", "bond_dissociation_enthalpy_kj_per_mol": 463}
{"bond": "C-H", "radicals_formed": "C#CCC=C[CH]S + [H]", "bond_dissociation_enthalpy_kj_per_mol": 345}
{"bond": "S-H", "radicals_formed": "C#CCC=CC[S] + [H]", "bond_dissociation_enthalpy_kj_per_mol": 367}

### CC(=O)NC=CCS

{"bond": "C-C", "radicals_formed": "[CH3] + O=[C]NC=CCS", "bond_dissociation_enthalpy_kj_per_mol": 375}
{"bond": "C-N", "radicals_formed": "C[C]=O + [NH]C=CCS", "bond_dissociation_enthalpy_kj_per_mol": 343}
{"bond": "C-N", "radicals_formed": "CC([NH])=O + [CH]=CCS", "bond_dissociation_enthalpy_kj_per_mol": 463}
{"bond": "C-C", "radicals_formed": "[CH]=CNC(C)=O + [CH2]S", "bond_dissociation_enthalpy_kj_per_mol": 403}
{"bond": "C-S", "radicals_formed": "[CH2]C=CNC(C)=O + [SH]", "bond_dissociation_enthalpy_kj_per_mol": 244}
{"bond": "C-H", "radicals_formed": "[CH2]C(=O)NC=CCS + [H]", "bond_dissociation_enthalpy_kj_per_mol": 409}
{"bond": "N-H", "radicals_formed": "CC(=O)[N]C=CCS + [H]", "bond_dissociation_enthalpy_kj_per_mol": 394}
{"bond": "C-H", "radicals_formed": "CC(=O)N[C]=CCS + [H]", "bond_dissociation_enthalpy_kj_per_mol": 466}
{"bond": "C-H", "radicals_formed": "CC(=O)NC=[C]CS + [H]", "bond_dissociation_enthalpy_kj_per_mol": 461}
{"bond": "C-H", "radicals_formed": "CC(=O)NC=C[CH]S + [H]", "bond_dissociation_enthalpy_kj_per_mol": 341}
{"bond": "S-H", "radicals_formed": "CC(=O)NC=CC[S] + [H]", "bond_dissociation_enthalpy_kj_per_mol": 364}

### CC(=O)OC=CCS

{"bond": "C-C", "radicals_formed": "[CH3] + O=[C]OC=CCS", "bond_dissociation_enthalpy_kj_per_mol": 401}
{"bond": "C-O", "radicals_formed": "C[C]=O + [O]C=CCS", "bond_dissociation_enthalpy_kj_per_mol": 304}
{"bond": "C-O", "radicals_formed": "CC([O])=O + [CH]=CCS", "bond_dissociation_enthalpy_kj_per_mol": 420}
{"bond": "C-C", "radicals_formed": "[CH]=COC(C)=O + [CH2]S", "bond_dissociation_enthalpy_kj_per_mol": 408}
{"bond": "C-S", "radicals_formed": "[CH2]C=COC(C)=O + [SH]", "bond_dissociation_enthalpy_kj_per_mol": 247}
{"bond": "C-H", "radicals_formed": "[CH2]C(=O)OC=CCS + [H]", "bond_dissociation_enthalpy_kj_per_mol": 412}
{"bond": "C-H", "radicals_formed": "CC(=O)O[C]=CCS + [H]", "bond_dissociation_enthalpy_kj_per_mol": 473}
{"bond": "C-H", "radicals_formed": "CC(=O)OC=[C]CS + [H]", "bond_dissociation_enthalpy_kj_per_mol": 465}
{"bond": "C-H", "radicals_formed": "CC(=O)OC=C[CH]S + [H]", "bond_dissociation_enthalpy_kj_per_mol": 345}
{"bond": "S-H", "radicals_formed": "CC(=O)OC=CC[S] + [H]", "bond_dissociation_enthalpy_kj_per_mol": 367}